Conformers (computed, isolated molecules, atoms numbered as in the SMILES, hydrogens last, ±0.004 eV)

**C=CCCC(=O)OCOc1ccccc1**

conformer,shape,ΔE (eV)
1,C1-C2-C3-C4 -115°; C2-C3-C4-C5 -68°; C3-C4-C5-O6 -12°; C4-C5-O7-C8 172°; C5-O7-C8-O9 -82°,0.000
2,C1-C2-C3-C4 5°; C2-C3-C4-C5 63°; C3-C4-C5-O6 -134°; C4-C5-O7-C8 -176°; C5-O7-C8-O9 177°,0.009
3,C1-C2-C3-C4 1°; C2-C3-C4-C5 -179°; C3-C4-C5-O6 4°; C4-C5-O7-C8 176°; C5-O7-C8-O9 -80°,0.012
4,C1-C2-C3-C4 -1°; C2-C3-C4-C5 178°; C3-C4-C5-O6 -11°; C4-C5-O7-C8 173°; C5-O7-C8-O9 -84°,0.013
5,C1-C2-C3-C4 -6°; C2-C3-C4-C5 -70°; C3-C4-C5-O6 -41°; C4-C5-O7-C8 179°; C5-O7-C8-O9 -178°,0.033

**C=CCCC(=O)OC[Si](C)(C)C**

conformer,shape,ΔE (eV)
1,C1-C2-C3-C4 -114°; C2-C3-C4-C5 66°; C3-C4-C5-O6 48°; C4-C5-O7-C8 180°; C5-O7-C8-Si9 -85°,0.000
2,C1-C2-C3-C4 114°; C2-C3-C4-C5 65°; C3-C4-C5-O6 20°; C4-C5-O7-C8 180°; C5-O7-C8-Si9 -95°,0.000
3,C1-C2-C3-C4 -113°; C2-C3-C4-C5 70°; C3-C4-C5-O6 41°; C4-C5-O7-C8 -177°; C5-O7-C8-Si9 -90°,0.000
4,C1-C2-C3-C4 -116°; C2-C3-C4-C5 -68°; C3-C4-C5-O6 -13°; C4-C5-O7-C8 178°; C5-O7-C8-Si9 -180°,0.011
5,C1-C2-C3-C4 125°; C2-C3-C4-C5 -64°; C3-C4-C5-O6 120°; C4-C5-O7-C8 -177°; C5-O7-C8-Si9 -94°,0.019

**C=CCCC(=O)OCc1ccco1**

conformer,shape,ΔE (eV)
1,C1-C2-C3-C4 -112°; C2-C3-C4-C5 59°; C3-C4-C5-O6 -120°; C4-C5-O7-C8 -175°; C5-O7-C8-C9 82°,0.000
2,C1-C2-C3-C4 -112°; C2-C3-C4-C5 61°; C3-C4-C5-O6 67°; C4-C5-O7-C8 173°; C5-O7-C8-C9 -80°,0.010
3,C1-C2-C3-C4 -117°; C2-C3-C4-C5 -67°; C3-C4-C5-O6 -12°; C4-C5-O7-C8 -179°; C5-O7-C8-C9 82°,0.025
4,C1-C2-C3-C4 112°; C2-C3-C4-C5 -70°; C3-C4-C5-O6 -38°; C4-C5-O7-C8 176°; C5-O7-C8-C9 -82°,0.033
5,C1-C2-C3-C4 -117°; C2-C3-C4-C5 -55°; C3-C4-C5-O6 122°; C4-C5-O7-C8 172°; C5-O7-C8-C9 -79°,0.037

**C=CCCOC(=O)CC#CC**

conformer,shape,ΔE (eV)
1,C1-C2-C3-C4 -120°; C2-C3-C4-O5 -57°; C3-C4-O5-C6 -80°; C4-O5-C6-O7 -7°; O5-C6-C8-C9 -66°,0.000
2,C1-C2-C3-C4 -117°; C2-C3-C4-O5 62°; C3-C4-O5-C6 -98°; C4-O5-C6-O7 -5°; O5-C6-C8-C9 176°,0.005
3,C1-C2-C3-C4 -114°; C2-C3-C4-O5 179°; C3-C4-O5-C6 83°; C4-O5-C6-O7 1°; O5-C6-C8-C9 179°,0.011
4,C1-C2-C3-C4 115°; C2-C3-C4-O5 -180°; C3-C4-O5-C6 -81°; C4-O5-C6-O7 -3°; O5-C6-C8-C9 -65°,0.013
5,C1-C2-C3-C4 -114°; C2-C3-C4-O5 -174°; C3-C4-O5-C6 -81°; C4-O5-C6-O7 -3°; O5-C6-C8-C9 -64°,0.017

**C=CCCOC(=O)CC(=O)OC**

conformer,shape,ΔE (eV)
1,C1-C2-C3-C4 -3°; C2-C3-C4-O5 69°; C3-C4-O5-C6 -177°; C4-O5-C6-O7 -6°; O5-C6-C8-C9 -77°,0.000
2,C1-C2-C3-C4 126°; C2-C3-C4-O5 67°; C3-C4-O5-C6 -166°; C4-O5-C6-O7 -5°; O5-C6-C8-C9 -72°,0.006
3,C1-C2-C3-C4 112°; C2-C3-C4-O5 173°; C3-C4-O5-C6 82°; C4-O5-C6-O7 1°; O5-C6-C8-C9 -174°,0.007
4,C1-C2-C3-C4 -113°; C2-C3-C4-O5 -179°; C3-C4-O5-C6 84°; C4-O5-C6-O7 -3°; O5-C6-C8-C9 -74°,0.010
5,C1-C2-C3-C4 115°; C2-C3-C4-O5 175°; C3-C4-O5-C6 175°; C4-O5-C6-O7 4°; O5-C6-C8-C9 77°,0.012

**C=CCCOC(=O)CC(F)F**

conformer,shape,ΔE (eV)
1,C1-C2-C3-C4 -116°; C2-C3-C4-O5 57°; C3-C4-O5-C6 77°; C4-O5-C6-O7 3°; O5-C6-C8-C9 152°,0.000
2,C1-C2-C3-C4 121°; C2-C3-C4-O5 -56°; C3-C4-O5-C6 -78°; C4-O5-C6-O7 -3°; O5-C6-C8-C9 150°,0.006
3,C1-C2-C3-C4 -115°; C2-C3-C4-O5 -174°; C3-C4-O5-C6 -83°; C4-O5-C6-O7 0°; O5-C6-C8-C9 -152°,0.009
4,C1-C2-C3-C4 -119°; C2-C3-C4-O5 -64°; C3-C4-O5-C6 179°; C4-O5-C6-O7 -1°; O5-C6-C8-C9 151°,0.016
5,C1-C2-C3-C4 117°; C2-C3-C4-O5 177°; C3-C4-O5-C6 -179°; C4-O5-C6-O7 1°; O5-C6-C8-C9 -152°,0.016